Proton affinities, calculated (isolated molecules, 298.15 K, from a machine-learned potential, ±0.02 eV)

**O=Cc1ccco1**

| ion formed | atom | proton affinity (eV) |
| --- | --- | --- |
| [OH+]=Cc1ccco1 | O | 8.753 |

**O=P(O)(O)Oc1ccc(CO)o1**

| ion formed | atom | proton affinity (eV) |
| --- | --- | --- |
| OCc1ccc(OP(O)(O)=[OH+])o1 | O | 8.907 |
| O=P(O)(O)Oc1ccc(C[OH2+])o1 | O | 8.740 |
| O=P(O)([OH2+])Oc1ccc(CO)o1 | O | 7.581 |
| O=P(O)(O)[OH+]c1ccc(CO)o1 | O | 7.426 |